## Computed conformers of C=C(CO/C=C\O)c1ccc(Cl)cc1 (gas phase, atoms numbered as in the SMILES, hydrogens last, machine-learned potential, ±0.4 kJ/mol)

conformer: shape | relative energy (kJ/mol)
1: C1-C2-C3-O4 -134°; C2-C3-O4-C5 65°; C3-O4-C5-C6 -130°; C5-C6-O7-H21 6°; C1-C2-C8-C9 35° | 0.00
2: C1-C2-C3-O4 129°; C2-C3-O4-C5 166°; C3-O4-C5-C6 -132°; C5-C6-O7-H21 -1°; C1-C2-C8-C9 150° | 3.58
3: C1-C2-C3-O4 103°; C2-C3-O4-C5 173°; C3-O4-C5-C6 148°; C5-C6-O7-H21 -1°; C1-C2-C8-C9 -151° | 6.00